Distorted molecules: computed positions (Å), relaxed positions (Å), forces (eV/Å, ±0.009) and work on the way back, half of force times distance (eV); atoms in the order of the SMILES, hydrogens last

**CCCC(=O)/C=C/Cc1ccccc1**

atom x y z x0 y0 z0 Fx Fy Fz work
C1 -0.255 2.002 -4.198 -0.255 2.002 -4.198 0.004 -0.004 -0.010 0.000
C2 -0.558 2.776 -2.923 -0.558 2.776 -2.923 -0.014 -0.014 0.017 0.000
C3 -0.220 1.983 -1.672 -0.220 1.983 -1.672 0.007 -0.019 0.009 0.000
C4 -1.153 0.824 -1.399 -1.153 0.824 -1.399 -0.072 -0.004 -0.028 0.000
O5 -2.168 0.643 -2.045 -2.168 0.643 -2.045 0.065 0.004 0.032 0.000
C6 -0.759 -0.066 -0.275 -0.759 -0.066 -0.275 0.026 0.026 -0.017 0.000
C7 -1.454 -1.172 0.001 -1.454 -1.172 0.001 -0.028 -0.017 -0.002 0.000
C8 -1.151 -2.147 1.100 -1.151 -2.147 1.100 -0.002 -0.017 -0.005 0.000
C9 0.032 -1.779 1.949 0.032 -1.779 1.949 0.034 -0.001 0.004 0.000
C10 -0.125 -0.963 3.067 -0.125 -0.963 3.067 -0.475 0.115 0.061 0.000
C11 0.973 -0.579 3.829 0.973 -0.579 3.829 -2.482 0.262 -0.120 0.000
C12 2.162 -1.038 3.419 2.249 -1.009 3.478 5.463 1.856 3.715 0.374
C13 2.417 -1.824 2.365 2.417 -1.824 2.365 -0.642 -1.324 -1.997 0.000
C14 1.315 -2.205 1.606 1.315 -2.205 1.606 -0.024 -0.240 -0.338 0.000
H15 -0.490 2.593 -5.083 -0.490 2.593 -5.083 0.004 -0.002 0.010 0.000
H16 -0.839 1.086 -4.240 -0.839 1.086 -4.240 -0.006 -0.002 -0.003 0.000
H17 0.802 1.736 -4.246 0.802 1.736 -4.246 0.001 0.009 -0.007 0.000
H18 0.011 3.706 -2.912 0.011 3.706 -2.912 -0.001 0.014 -0.005 0.000
H19 -1.615 3.042 -2.896 -1.615 3.042 -2.896 0.009 0.001 -0.004 0.000
H20 -0.247 2.615 -0.777 -0.247 2.615 -0.777 -0.001 0.007 -0.006 0.000
H21 0.801 1.589 -1.719 0.801 1.589 -1.719 -0.003 0.008 0.003 0.000
H22 0.117 0.205 0.302 0.117 0.205 0.302 -0.004 -0.005 -0.004 0.000
H23 -2.315 -1.389 -0.622 -2.315 -1.389 -0.622 0.006 0.005 0.005 0.000
H24 -2.043 -2.240 1.726 -2.043 -2.240 1.726 -0.003 -0.006 -0.005 0.000
H25 -0.999 -3.133 0.652 -0.999 -3.133 0.652 -0.005 0.019 0.010 0.000
H26 -1.116 -0.624 3.341 -1.116 -0.624 3.341 -0.037 -0.025 -0.039 0.000
H27 0.834 0.051 4.696 0.834 0.051 4.696 0.201 -0.049 -0.034 0.000
H28 3.102 -0.713 4.070 3.102 -0.713 4.070 -1.981 -0.692 -1.375 0.000
H29 3.404 -2.166 2.086 3.404 -2.166 2.086 0.008 0.126 0.182 0.000
H30 1.449 -2.839 0.739 1.449 -2.839 0.739 -0.048 -0.027 -0.049 0.000

Sum of the work: 0.374 eV. Energy above the relaxed shape: 0.389 eV

**COCC[C@H](O)[C@H](O)Oc1ccccc1**

atom x y z x0 y0 z0 Fx Fy Fz work
C1 0.236 -1.093 3.263 0.186 -1.026 3.287 -2.702 5.997 -2.312 0.241
O2 1.300 -1.115 2.458 1.242 -1.019 2.352 3.001 -0.742 -3.297 0.052
C3 1.120 -1.972 1.241 0.974 -1.877 1.254 -4.526 4.191 -0.467 0.526
C4 2.084 -1.769 0.061 2.086 -1.736 0.233 3.170 2.288 4.843 0.457
C5 2.398 -0.234 -0.420 2.398 -0.328 -0.266 -0.720 -4.374 4.171 0.527
O6 2.801 0.528 0.699 2.824 0.543 0.766 -0.100 0.603 1.354 0.049
C7 1.255 0.348 -1.110 1.303 0.363 -1.073 -0.530 0.869 0.630 0.005
O8 1.702 1.568 -1.452 1.750 1.613 -1.486 1.631 4.948 -0.697 0.162
O9 0.097 0.509 -0.279 0.157 0.466 -0.252 1.096 -1.332 1.920 0.087
C10 -1.151 0.801 -0.742 -1.022 0.827 -0.845 7.191 -0.166 -5.966 0.769
C11 -1.079 1.180 -2.139 -1.140 1.252 -2.166 -3.728 0.406 1.106 0.113
C12 -2.252 1.535 -2.730 -2.402 1.567 -2.666 -4.864 0.235 3.325 0.475
C13 -3.476 1.567 -1.783 -3.533 1.478 -1.866 0.085 -1.243 -2.508 0.157
C14 -3.315 1.047 -0.456 -3.399 1.068 -0.542 -5.954 2.502 -4.786 0.482
C15 -2.191 0.564 -0.011 -2.152 0.744 -0.032 0.732 0.052 2.321 -0.005
H16 -0.731 -0.659 2.764 -0.745 -0.688 2.823 1.355 -0.996 0.249 0.012
H17 0.348 -0.375 4.035 0.456 -0.350 4.092 0.770 0.578 0.900 0.074
H18 0.030 -1.945 3.645 0.035 -2.030 3.693 -1.569 -5.956 2.605 0.312
H19 0.999 -2.987 1.522 0.932 -2.913 1.608 0.196 -0.985 0.351 -0.028
H20 -0.040 -1.551 0.857 0.005 -1.621 0.822 3.044 -1.518 0.877 0.106
H21 3.074 -2.177 0.546 3.009 -2.130 0.662 -1.361 0.656 -1.559 -0.031
H22 1.701 -2.419 -0.620 1.838 -2.364 -0.625 -0.646 -1.651 -2.519 -0.083
H23 3.249 -0.344 -1.073 3.241 -0.406 -0.956 0.060 0.447 -0.356 -0.035
H24 2.247 0.460 1.551 2.261 0.353 1.529 0.706 -0.666 -2.407 0.067
H25 1.100 -0.319 -1.971 1.056 -0.207 -1.972 -0.639 0.784 -0.223 0.058
H26 2.223 2.186 -0.736 2.204 1.987 -0.719 -2.121 -3.373 -1.986 0.339
H27 -0.329 1.400 -2.804 -0.269 1.371 -2.790 2.816 -0.261 -0.310 0.086
H28 -2.446 1.836 -3.747 -2.490 1.899 -3.690 0.490 0.029 -0.124 -0.013
H29 -4.595 1.704 -2.289 -4.505 1.731 -2.264 3.185 -0.063 1.688 0.164
H30 -4.246 1.022 0.056 -4.269 1.000 0.096 -0.341 -0.148 0.853 0.023
H31 -2.036 0.452 0.995 -2.031 0.426 0.993 0.275 -1.111 2.322 0.013

Sum of the work: 5.162 eV. Energy above the relaxed shape: 5.375 eV

**COCC(=O)/C=C(\O)C(C)C**

atom x y z x0 y0 z0 Fx Fy Fz work
C1 -4.287 -0.500 -0.741 -4.271 -0.537 -0.707 1.392 -3.222 4.539 0.148
O2 -2.920 -0.380 -0.431 -2.893 -0.359 -0.459 1.149 -0.151 -0.498 0.021
C3 -2.537 -0.561 0.948 -2.601 -0.513 0.905 -1.830 4.639 -1.965 0.212
C4 -1.071 -0.361 1.104 -1.127 -0.325 1.180 -1.361 -0.344 7.321 0.310
O5 -0.709 -0.406 2.377 -0.761 -0.427 2.362 -0.510 -0.360 -2.902 0.039
C6 -0.225 -0.052 0.136 -0.222 -0.045 0.103 1.854 1.259 -4.876 0.088
C7 1.109 0.190 0.282 1.108 0.121 0.357 -0.488 -1.563 5.302 0.253
O8 1.639 0.017 1.554 1.610 0.033 1.579 -1.230 0.144 -1.089 0.005
C9 2.125 0.473 -0.678 2.124 0.413 -0.704 -0.417 -1.090 -3.153 0.074
C10 3.072 -0.692 -0.726 3.157 -0.712 -0.770 5.025 1.209 -1.564 0.236
C11 2.806 1.754 -0.384 2.797 1.758 -0.436 -0.427 1.781 -5.711 0.154
H12 -4.460 -0.322 -1.699 -4.426 -0.405 -1.773 -0.363 0.690 -4.158 0.119
H13 -4.626 -1.526 -0.442 -4.596 -1.540 -0.415 0.080 0.550 -0.590 -0.011
H14 -4.848 0.132 -0.143 -4.866 0.198 -0.159 -1.224 1.655 1.179 0.056
H15 -3.129 0.331 1.471 -3.146 0.216 1.515 1.431 -2.101 -0.205 0.104
H16 -2.804 -1.494 1.273 -2.878 -1.513 1.261 -0.848 -2.268 1.151 0.046
H17 -0.649 0.076 -0.856 -0.598 0.032 -0.902 0.126 -0.114 0.063 0.004
H18 0.865 -0.257 2.208 0.840 -0.162 2.177 0.455 0.639 -1.362 0.046
H19 1.637 0.443 -1.699 1.587 0.463 -1.652 0.307 0.579 1.007 0.022
H20 3.897 -0.507 -1.592 3.873 -0.513 -1.566 -1.935 0.021 1.493 0.043
H21 3.794 -0.735 0.117 3.698 -0.783 0.172 -1.024 -0.147 -0.003 0.053
H22 2.748 -1.649 -1.005 2.682 -1.673 -0.966 -1.179 -1.207 0.134 0.056
H23 3.281 1.699 0.477 3.330 1.730 0.514 2.424 -0.144 3.938 0.130
H24 2.094 2.565 -0.354 2.067 2.565 -0.394 -0.253 0.250 0.140 0.001
H25 3.532 2.041 -1.265 3.513 1.982 -1.225 -1.152 -0.704 1.808 0.068

Sum of the work: 2.276 eV. Energy above the relaxed shape: 2.262 eV

**CC(=O)OC[C@H](C#N)CO**

atom x y z x0 y0 z0 Fx Fy Fz work
C1 -1.517 -2.392 -0.382 -1.517 -2.392 -0.382 0.009 0.024 -0.067 0.000
C2 -0.915 -1.074 -0.753 -0.915 -1.074 -0.753 0.255 -0.134 0.142 0.000
O3 -1.520 -0.143 -1.232 -1.520 -0.143 -1.232 -0.091 0.388 0.039 0.000
O4 0.398 -1.051 -0.476 0.398 -1.051 -0.476 -0.134 0.002 -0.036 0.000
C5 1.120 0.143 -0.806 1.120 0.143 -0.806 0.062 0.045 -0.009 0.000
C6 1.236 1.078 0.392 1.236 1.078 0.392 0.016 -0.221 0.022 0.000
C7 1.900 0.407 1.513 1.900 0.407 1.513 -0.015 -0.038 -0.043 0.000
N8 2.392 -0.125 2.414 2.392 -0.125 2.414 0.010 -0.010 0.018 0.000
C9 -0.116 1.648 0.853 -0.116 1.648 0.853 1.912 0.464 2.688 0.000
O10 -0.604 2.562 -0.005 -0.737 2.369 -0.175 -4.368 -3.824 -5.766 1.150
H11 -0.956 -3.198 -0.848 -0.956 -3.198 -0.848 -0.005 0.010 0.006 0.000
H12 -1.447 -2.523 0.696 -1.447 -2.523 0.696 0.006 0.005 0.020 0.000
H13 -2.554 -2.417 -0.694 -2.554 -2.417 -0.694 -0.023 -0.004 0.000 0.000
H14 0.627 0.661 -1.625 0.627 0.661 -1.625 0.009 -0.014 -0.022 0.000
H15 2.103 -0.196 -1.118 2.103 -0.196 -1.118 -0.015 -0.007 -0.021 0.000
H16 1.860 1.917 0.079 1.860 1.917 0.079 -0.023 0.031 0.025 0.000
H17 -0.748 0.837 1.224 -0.748 0.837 1.224 -0.357 0.092 -0.338 0.000
H18 0.061 2.332 1.680 0.061 2.332 1.680 0.579 -0.760 0.996 0.000
H19 -1.184 1.728 -0.740 -1.184 1.728 -0.740 2.177 3.954 2.348 0.000

Sum of the work: 1.150 eV. Energy above the relaxed shape: 1.492 eV